Electron affinities of radicals, computed (gas phase, 298.15 K, ±2 kJ/mol)

{"radical": "C=CCC=CC[NH]", "anion": "C=CCC=CC[NH-]", "electron_affinity_kj_per_mol": 89}
{"radical": "[CH2]C(=O)NCC=CCC=C", "anion": "C=CCC=CCNC([CH2-])=O", "electron_affinity_kj_per_mol": 158}
{"radical": "C=CCC=CC[N]C(C)=O", "anion": "C=CCC=CC[N-]C(C)=O", "electron_affinity_kj_per_mol": 270}